Geometry (computed, gas phase, Å, at the energy minimum)

50
C17H27NO4S
C -1.014 0.542 -3.446
C 1.077 1.074 3.133
H -0.309 -0.669 -0.392
C 0.705 0.970 0.598
H -2.666 1.541 -2.546
H 0.230 -1.675 4.105
O 2.109 -1.674 -0.621
H 1.199 2.155 3.221
H 0.323 -1.360 1.805
H -3.274 -0.845 0.272
C 0.326 0.497 4.339
O 3.411 0.409 -1.016
H 1.244 1.326 -2.098
H 3.025 0.845 2.159
H 3.962 -0.887 -2.995
C -1.970 0.740 -2.284
H -1.049 2.221 -0.978
H -0.357 -3.955 -2.871
C 0.236 -0.276 -3.102
S 2.443 -0.553 -1.443
C -0.339 -0.792 3.813
H -3.635 -0.663 -2.501
H -1.676 1.481 1.586
C 2.444 0.416 2.975
C -0.026 -1.715 -2.991
H -2.187 -1.360 -1.776
C -2.799 -0.463 -1.833
H -1.527 0.078 -4.289
O -0.981 1.695 2.221
C -0.364 -0.654 2.276
C -1.293 1.156 -0.982
H 3.018 0.547 3.892
C -0.195 -2.908 -2.939
N 2.975 -1.083 -2.907
H 0.939 -0.159 -3.926
H -0.669 1.522 -3.783
O -2.317 0.965 -0.003
H -1.353 -0.832 1.853
H -4.243 0.441 -0.468
H 0.850 2.042 0.428
H 0.994 0.308 5.179
H 1.695 0.530 0.646
C 0.906 0.317 -1.846
C -3.258 -0.026 -0.447
H -0.436 1.202 4.662
C 0.090 0.784 1.985
C -0.025 0.363 -0.616
H -1.340 -0.909 4.222
H 2.744 -2.054 -3.065
H 2.356 -0.656 2.792
SMILES: C#C[C@H]1C[C@H]2CCO[C@H]2[C@H](C[C@@]2(O)CCC[C@H]2C)[C@H]1S(N)(=O)=O

50
C17H27NO4S
H -0.906 -3.004 2.758
H -1.094 -1.401 -1.273
N -0.748 4.413 -1.334
C -0.680 1.803 -0.705
S 0.166 3.086 -1.652
C 0.605 -0.138 -1.487
H 2.701 -0.350 1.159
H 1.180 -3.148 -1.843
H 3.166 -0.510 3.919
H 1.237 1.217 0.043
H 1.367 -1.667 4.957
C 0.174 -1.197 3.191
C -1.925 1.219 -1.420
H 1.406 -2.887 3.689
O 1.426 3.335 -1.025
H 3.322 -1.897 2.860
H -1.932 -1.566 2.803
H -2.434 0.640 -0.643
H -1.467 4.560 -2.029
H 1.208 -1.999 0.270
C 0.024 -1.747 -3.069
H -1.334 -2.262 4.305
H 2.171 -2.213 -2.978
C -3.688 3.037 -2.264
C 1.298 -2.179 -2.327
C -0.626 -0.805 -2.064
H -1.013 2.348 0.179
O 1.531 -1.203 -1.287
C 1.398 -1.813 3.877
O 0.104 2.758 -3.044
H -0.027 -0.223 3.648
H -1.162 0.795 -3.401
H -0.578 0.794 1.669
C -1.074 -2.056 3.266
C 2.067 -0.317 2.045
C 0.320 0.707 -0.253
C -2.876 2.239 -1.865
C -1.597 0.242 -2.569
C -0.256 0.001 0.987
C 2.624 -1.144 3.219
H -0.599 -2.597 -3.338
H 1.019 0.530 -2.254
H 1.954 0.732 2.331
H -0.146 5.212 -1.193
H -1.146 -0.579 0.737
H -4.410 3.734 -2.609
O 0.819 -2.182 1.139
H 0.274 -1.199 -3.978
C 0.685 -0.915 1.771
H -2.530 -0.205 -2.912
SMILES: C#C[C@H]1C[C@H]2CCO[C@@H]2[C@H](C[C@@]2(O)CCC[C@@H]2C)[C@H]1S(N)(=O)=O

31
C11H16ClNS2
H 0.412 2.582 3.678
H -1.503 0.794 -1.662
C 1.524 -1.243 0.235
H 0.402 -2.455 -1.123
H -0.353 -1.948 0.991
H -1.590 -0.642 -0.672
H -2.254 1.923 0.759
H 2.221 -2.035 0.514
C -1.253 2.202 0.426
C 1.028 -1.562 -1.177
H 0.781 -1.521 2.238
H 1.877 -2.182 -3.314
C 0.396 -1.204 1.266
C -0.817 -1.374 -4.142
H 0.614 1.330 -0.064
H 0.654 0.329 3.261
C -0.335 -0.944 -3.123
H -1.235 -1.743 -5.046
C -0.197 2.098 2.924
C -0.390 0.971 0.175
Cl -1.780 1.726 3.842
C 0.219 -0.445 -1.861
N 0.431 0.917 2.467
H -1.320 -0.047 1.804
H 2.097 -0.313 0.241
S 2.510 -1.981 -2.152
H -1.348 2.803 -0.478
C -0.296 0.146 1.455
H 0.917 0.364 -2.097
C -0.915 0.150 -1.006
S -0.498 3.304 1.641
SMILES: C#C[C@H]1C[C@H]2CS[C@@H](Cl)N[C@@H]2CC[C@@H]1S

14
C6H7N
H -0.687 1.723 0.010
H -3.673 -1.162 0.772
H 0.610 -0.383 1.768
H 0.291 0.502 -2.114
C 1.536 -0.006 -0.200
N 0.823 -1.177 -0.749
H 1.355 -1.513 -1.547
H 2.583 0.149 -0.402
C 0.358 0.179 -1.087
H 1.076 1.323 1.498
C -1.740 -0.054 0.356
C -2.771 -0.638 0.579
C -0.498 0.654 0.089
C 0.736 0.404 1.029
SMILES: C#C[C@H]1C[C@H]2N[C@@H]12

40
C14H22F2N2
H -1.078 2.644 2.089
H 0.693 -0.966 1.987
H 0.540 2.296 0.632
F -0.770 -3.745 -0.805
H -2.321 1.409 2.289
F -2.156 -3.064 0.734
C 0.272 1.850 -1.315
C -1.049 1.035 0.592
H 0.504 -1.236 -2.901
C -0.071 0.692 -2.234
C -1.121 -0.482 0.862
H -0.191 -3.177 1.008
H 3.645 0.379 -3.724
H -1.431 -1.363 -1.077
C -0.337 -0.668 2.176
C 2.564 0.304 -3.624
C -1.165 0.617 5.418
H 2.606 0.273 -1.585
H 1.273 2.220 -1.547
H -1.494 0.574 6.426
C 0.715 -1.291 -0.780
H -0.794 -1.431 2.803
H 2.137 1.301 -3.787
C -0.718 -1.457 -0.253
H -0.024 1.060 -3.261
H 1.174 -2.267 -0.933
N 2.244 -0.296 -2.340
C -0.901 -2.877 0.236
C 0.826 -0.546 -2.113
C -1.284 1.577 1.999
H 0.647 1.138 2.851
H -2.173 -0.680 1.080
C -0.787 0.665 4.274
H 2.201 -0.348 -4.419
C -0.359 0.716 2.880
N 0.257 1.484 0.100
H 1.314 -0.763 -0.041
H -1.112 0.400 -2.083
H -0.430 2.670 -1.528
H -1.849 1.352 -0.088
SMILES: C#C[C@H]1C[C@H]2[C@@H](C1)NCC[C@@H](NC)C[C@H]2C(F)F

40
C14H22F2N2
H 0.148 0.446 -2.310
H 1.728 2.184 2.037
H -0.003 -0.190 1.432
H 0.184 -4.664 1.912
C 0.872 -1.856 -0.873
H 1.739 -4.316 1.165
H -2.089 -0.305 -0.974
H 0.973 2.325 -1.067
C -0.572 2.306 0.414
H -1.817 3.683 -0.736
C -4.103 1.852 0.503
H -0.965 2.536 -2.547
C -1.436 1.851 -1.842
H 0.276 -4.343 0.175
H -5.032 1.552 0.920
H 1.482 -1.158 -1.450
N -1.095 -0.352 -0.799
H -0.170 3.217 0.856
C -0.594 -1.657 -1.216
C -3.047 2.207 0.039
C -0.426 0.780 -1.438
H 1.588 -0.328 2.155
C 1.051 -0.331 1.206
C 1.235 -1.730 0.612
H -2.324 1.438 -2.318
C 2.304 1.805 1.193
H 2.299 -1.981 0.688
H 1.165 -2.848 -1.222
H 2.293 0.458 -0.386
H -0.712 -1.816 -2.298
H -0.912 1.660 1.221
H -1.196 -2.418 -0.715
C 1.546 0.826 0.324
C -1.765 2.614 -0.532
N 0.531 -2.655 1.493
F 2.731 2.878 0.468
C 0.459 1.576 -0.458
C 0.680 -4.059 1.155
F 3.424 1.213 1.691
H -0.449 -2.402 1.522
SMILES: C#C[C@H]1C[C@@H]2[C@H](C1)NCC[C@H](NC)C[C@@H]2C(F)F